Enthalpies of isomers, calculated (gas phase, 298.15 K, ±1.5 kJ/mol)

C4H6ClNO2:

isomer: enthalpy above the lowest of these (kJ/mol)
- NC(=O)CCC(=O)Cl: 0.0
- NC(=O)[C@H](Cl)CC=O: 53.2
- NC(=O)[C@H]1O[C@@H]1CCl: 137.6

C22H28O:

- C#C[C@H]1C[C@H](/C=C/c2ccccc2)C[C@@H]2C[C@H](C(C)C)OC[C@H]21: 0.0
- C#C[C@H]1C[C@H](/C=C\c2ccccc2)C[C@H]2C[C@H](C(C)C)OC[C@@H]21: 23.8
- C#C[C@H]1C[C@H](/C=C\c2ccccc2)C[C@H]2C[C@H](C(C)C)OC[C@H]21: 26.7
- C#C[C@H]1C[C@H](/C=C\c2ccccc2)C[C@@H]2C[C@H](C(C)C)OC[C@@H]21: 33.4